**Computed conformers (gas phase, atoms numbered as in the SMILES, hydrogens last, ±0.004 eV)**

CN(/C=C/Oc1ccccc1)CCN:

{"conformer": "1", "shape": "C1-N2-C3-C4 -9°; C3-C4-O5-C6 -137°; C4-O5-C6-C7 17°; C1-N2-C12-C13 75°; N2-C12-C13-N14 59°", "delta_e_ev": 0.000}
{"conformer": "2", "shape": "C1-N2-C3-C4 -6°; C3-C4-O5-C6 -131°; C4-O5-C6-C7 -167°; C1-N2-C12-C13 -63°; N2-C12-C13-N14 -63°", "delta_e_ev": 0.002}
{"conformer": "3", "shape": "C1-N2-C3-C4 -5°; C3-C4-O5-C6 131°; C4-O5-C6-C7 -17°; C1-N2-C12-C13 -69°; N2-C12-C13-N14 -180°", "delta_e_ev": 0.043}
{"conformer": "4", "shape": "C1-N2-C3-C4 -163°; C3-C4-O5-C6 -131°; C4-O5-C6-C7 -168°; C1-N2-C12-C13 -109°; N2-C12-C13-N14 -64°", "delta_e_ev": 0.080}
{"conformer": "5", "shape": "C1-N2-C3-C4 -5°; C3-C4-O5-C6 -48°; C4-O5-C6-C7 -48°; C1-N2-C12-C13 -63°; N2-C12-C13-N14 -60°", "delta_e_ev": 0.095}

CN(/C=C\Oc1ccccc1)CCN:

{"conformer": "1", "shape": "C1-N2-C3-C4 158°; C3-C4-O5-C6 -128°; C4-O5-C6-C7 13°; C1-N2-C12-C13 -74°; N2-C12-C13-N14 -168°", "delta_e_ev": 0.000}
{"conformer": "2", "shape": "C1-N2-C3-C4 22°; C3-C4-O5-C6 -139°; C4-O5-C6-C7 -163°; C1-N2-C12-C13 -80°; N2-C12-C13-N14 -63°", "delta_e_ev": 0.024}
{"conformer": "3", "shape": "C1-N2-C3-C4 -179°; C3-C4-O5-C6 136°; C4-O5-C6-C7 164°; C1-N2-C12-C13 -87°; N2-C12-C13-N14 -61°", "delta_e_ev": 0.039}
{"conformer": "4", "shape": "C1-N2-C3-C4 14°; C3-C4-O5-C6 -132°; C4-O5-C6-C7 -167°; C1-N2-C12-C13 71°; N2-C12-C13-N14 -180°", "delta_e_ev": 0.073}
{"conformer": "5", "shape": "C1-N2-C3-C4 18°; C3-C4-O5-C6 -131°; C4-O5-C6-C7 -163°; C1-N2-C12-C13 70°; N2-C12-C13-N14 178°", "delta_e_ev": 0.074}

CN(/C=C/Oc1ccccc1)CS:

{"conformer": "1", "shape": "C1-N2-C3-C4 -6°; C3-C4-O5-C6 -136°; C4-O5-C6-C7 -165°; C1-N2-C12-S13 -64°; N2-C12-S13-H26 -67°", "delta_e_ev": 0.000}
{"conformer": "2", "shape": "C1-N2-C3-C4 4°; C3-C4-O5-C6 -130°; C4-O5-C6-C7 18°; C1-N2-C12-S13 64°; N2-C12-S13-H26 65°", "delta_e_ev": 0.013}
{"conformer": "3", "shape": "C1-N2-C3-C4 149°; C3-C4-O5-C6 -132°; C4-O5-C6-C7 17°; C1-N2-C12-S13 -66°; N2-C12-S13-H26 -63°", "delta_e_ev": 0.054}
{"conformer": "4", "shape": "C1-N2-C3-C4 -4°; C3-C4-O5-C6 -32°; C4-O5-C6-C7 -55°; C1-N2-C12-S13 -66°; N2-C12-S13-H26 -70°", "delta_e_ev": 0.087}
{"conformer": "5", "shape": "C1-N2-C3-C4 -150°; C3-C4-O5-C6 22°; C4-O5-C6-C7 -129°; C1-N2-C12-S13 66°; N2-C12-S13-H26 62°", "delta_e_ev": 0.152}